Reaction energies (calculated, isolated molecules, 298.15 K, from a machine-learned potential, ±0.6 kcal/mol)

reaction: type | reaction enthalpy (kcal/mol) | ΔG (kcal/mol)
C1COC2CCOC2C1 + chlorine, ClCl ⇌ ClC1COC2CCCOC12 + hydrogen chloride, Cl: chlorination of a saturated carbon | -29.8 | -29.2
C1COC2CCOC2C1 + chlorine, ClCl ⇌ ClC1CCOC2CCOC12 + hydrogen chloride, Cl: chlorination of a saturated carbon | -31.1 | -30.4
C1COC2CCSC2C1 + hydrogen peroxide, OO ⇌ O=S1CCC2OCCCC21 + water, O: oxidation of the sulfur atom with hydrogen peroxide | -50.8 | -49.7
C1COC2CCSC2C1 + chlorine, ClCl ⇌ ClC1CSC2CCCOC12 + hydrogen chloride, Cl: chlorination of a saturated carbon | -28.5 | -27.9
C1COC2CCSC2C1 + chlorine, ClCl ⇌ ClC1CC2OCCCC2S1 + hydrogen chloride, Cl: chlorination of a saturated carbon | -28.6 | -28.2
C1COC2CNC2C1 + chlorine, ClCl ⇌ ClC1CCOC2CNC12 + hydrogen chloride, Cl: chlorination of a saturated carbon | -31.6 | -31.0
C1COC2CNC2C1 + chlorine, ClCl ⇌ ClC1CCC2NCC2O1 + hydrogen chloride, Cl: chlorination of a saturated carbon | -33.3 | -32.7